Calculated conformers (gas phase, atoms numbered as in the SMILES, hydrogens last, machine-learned potential, ±0.4 kJ/mol)

NNCC(=O)c1nc(Cl)co1:

conformer,shape,ΔE (kJ/mol)
1,H12-N1-N2-C3 -89°; N1-N2-C3-C4 64°; N2-C3-C4-O5 10°; C3-C4-C6-N7 1°,0.0
2,H12-N1-N2-C3 79°; N1-N2-C3-C4 62°; N2-C3-C4-O5 8°; C3-C4-C6-N7 3°,6.3
3,H12-N1-N2-C3 -88°; N1-N2-C3-C4 65°; N2-C3-C4-O5 10°; C3-C4-C6-N7 -177°,9.5
4,H12-N1-N2-C3 -84°; N1-N2-C3-C4 -163°; N2-C3-C4-O5 19°; C3-C4-C6-N7 4°,11.3

CC(C)/C=C/OC[S@@](C)=O:

conformer,shape,ΔE (kJ/mol)
1,C1-C2-C4-C5 123°; C4-C5-O6-C7 -5°; C5-O6-C7-S8 80°; O6-C7-S8-C9 62°,0.0
2,C1-C2-C4-C5 119°; C4-C5-O6-C7 1°; C5-O6-C7-S8 178°; O6-C7-S8-C9 65°,1.8
3,C1-C2-C4-C5 124°; C4-C5-O6-C7 -6°; C5-O6-C7-S8 80°; O6-C7-S8-C9 62°,2.3
4,C1-C2-C4-C5 -123°; C4-C5-O6-C7 -6°; C5-O6-C7-S8 80°; O6-C7-S8-C9 64°,2.3
5,C1-C2-C4-C5 -121°; C4-C5-O6-C7 -167°; C5-O6-C7-S8 77°; O6-C7-S8-C9 63°,3.6

CN(C)/C=C/[C@@H](O)[S@@](C)=O:

conformer,shape,ΔE (kJ/mol)
1,C1-N2-C4-C5 9°; C4-C5-C6-O7 131°; C5-C6-O7-H20 162°; C5-C6-S8-C9 84°; hydrogen bond O7-H···O10 2.12 Å,0.0
2,C1-N2-C4-C5 -148°; C4-C5-C6-O7 -5°; C5-C6-O7-H20 87°; C5-C6-S8-C9 162°; hydrogen bond O7-H···O10 1.92 Å,1.5
3,C1-N2-C4-C5 -9°; C4-C5-C6-O7 119°; C5-C6-O7-H20 82°; C5-C6-S8-C9 167°; hydrogen bond O7-H···O10 2.00 Å,3.7
4,C1-N2-C4-C5 -150°; C4-C5-C6-O7 -20°; C5-C6-O7-H20 167°; C5-C6-S8-C9 77°; hydrogen bond O7-H···O10 2.21 Å,4.0

CN(C)/C=C/[C@@H](O)[S@](C)=O:

conformer,shape,ΔE (kJ/mol)
1,C1-N2-C4-C5 -8°; C4-C5-C6-O7 -10°; C5-C6-O7-H20 161°; C5-C6-S8-C9 -55°; hydrogen bond O7-H···O10 2.00 Å,0.0
2,C1-N2-C4-C5 149°; C4-C5-C6-O7 139°; C5-C6-O7-H20 160°; C5-C6-S8-C9 -52°; hydrogen bond O7-H···O10 2.01 Å,0.5
3,C1-N2-C4-C5 148°; C4-C5-C6-O7 125°; C5-C6-O7-H20 69°; C5-C6-S8-C9 47°,13.3
4,C1-N2-C4-C5 -152°; C4-C5-C6-O7 128°; C5-C6-O7-H20 -9°; C5-C6-S8-C9 178°,16.4

C#Cn1cc([C@@H](NC)P(C)C)cc1N(CO)c1csnn1:

conformer,shape,ΔE (kJ/mol)
1,C4-C5-C6-N7 -30°; C5-C6-N7-C8 -74°; C5-C6-P9-C10 -45°; C12-C13-N14-C15 50°; C13-N14-C15-O16 -82°,0.0
2,C4-C5-C6-N7 147°; C5-C6-N7-C8 -69°; C5-C6-P9-C10 62°; C12-C13-N14-C15 106°; C13-N14-C15-O16 -85°; hydrogen bond O16-H···N21 2.29 Å,0.8
3,C4-C5-C6-N7 -84°; C5-C6-N7-C8 54°; C5-C6-P9-C10 66°; C12-C13-N14-C15 48°; C13-N14-C15-O16 -81°,9.2
4,C4-C5-C6-N7 -13°; C5-C6-N7-C8 -72°; C5-C6-P9-C10 180°; C12-C13-N14-C15 48°; C13-N14-C15-O16 -84°,9.5
5,C4-C5-C6-N7 132°; C5-C6-N7-C8 -67°; C5-C6-P9-C10 172°; C12-C13-N14-C15 112°; C13-N14-C15-O16 130°; hydrogen bond O16-H···N21 2.18 Å,10.2

Cc1cccc(CCC=O)c1:

conformer,shape,ΔE (kJ/mol)
1,C5-C6-C7-C8 89°; C6-C7-C8-C9 180°; C7-C8-C9-O10 0°,0.0
2,C5-C6-C7-C8 86°; C6-C7-C8-C9 77°; C7-C8-C9-O10 13°,0.2
3,C5-C6-C7-C8 -95°; C6-C7-C8-C9 77°; C7-C8-C9-O10 11°,0.7
4,C5-C6-C7-C8 93°; C6-C7-C8-C9 -77°; C7-C8-C9-O10 -12°,0.7
5,C5-C6-C7-C8 -91°; C6-C7-C8-C9 177°; C7-C8-C9-O10 121°,4.2